**Heats of reaction (calculated, gas phase, 298.15 K, from a machine-learned potential, ±0.6 kcal/mol)**

reaction: heat of reaction (kcal/mol) | Gibbs energy of reaction (kcal/mol)
NCNC(=O)NCN + O -> NCN + NCNC(=O)O: 4.3 | 2.7